# Bond lengths and angles, calculated (gas phase, atoms numbered as in the SMILES, hydrogens last)

## CSCC(=O)C[C@@H]1CO[C@@H]2CCS[C@@]12N

{"bond": "C1-S2", "length_angstrom": 1.801}
{"bond": "S2-C3", "length_angstrom": 1.812}
{"bond": "C3-C4", "length_angstrom": 1.509}
{"bond": "C4=O5", "length_angstrom": 1.215}
{"bond": "C4-C6", "length_angstrom": 1.508}
{"bond": "C6-C7", "length_angstrom": 1.513}
{"bond": "C7-C8", "length_angstrom": 1.560}
{"bond": "C8-O9", "length_angstrom": 1.449}
{"bond": "O9-C10", "length_angstrom": 1.409}
{"bond": "C10-C11", "length_angstrom": 1.504}
{"bond": "C11-C12", "length_angstrom": 1.541}
{"bond": "C12-S13", "length_angstrom": 1.859}
{"bond": "S13-C14", "length_angstrom": 1.801}
{"bond": "C14-N15", "length_angstrom": 1.459}
{"bond": "C14-C7", "length_angstrom": 1.531}
{"bond": "C14-C10", "length_angstrom": 1.528}
{"bond": "C1-H16", "length_angstrom": 1.087}
{"bond": "C1-H17", "length_angstrom": 1.087}
{"bond": "C1-H18", "length_angstrom": 1.088}
{"bond": "C3-H19", "length_angstrom": 1.088}
{"bond": "C3-H20", "length_angstrom": 1.089}
{"bond": "C6-H21", "length_angstrom": 1.095}
{"bond": "C6-H22", "length_angstrom": 1.090}
{"bond": "C7-H23", "length_angstrom": 1.089}
{"bond": "C8-H24", "length_angstrom": 1.088}
{"bond": "C8-H25", "length_angstrom": 1.091}
{"bond": "C10-H26", "length_angstrom": 1.099}
{"bond": "C11-H27", "length_angstrom": 1.089}
{"bond": "C11-H28", "length_angstrom": 1.088}
{"bond": "C12-H29", "length_angstrom": 1.088}
{"bond": "C12-H30", "length_angstrom": 1.086}
{"bond": "N15-H31", "length_angstrom": 1.010}
{"bond": "N15-H32", "length_angstrom": 1.016}

{"angle": "C1-S2-C3", "value_degrees": 99.6}
{"angle": "S2-C3-C4", "value_degrees": 108.1}
{"angle": "C3-C4-O5", "value_degrees": 120.6}
{"angle": "C3-C4-C6", "value_degrees": 116.6}
{"angle": "O5-C4-C6", "value_degrees": 122.7}
{"angle": "C4-C6-C7", "value_degrees": 112.8}
{"angle": "C6-C7-C8", "value_degrees": 113.7}
{"angle": "C6-C7-C14", "value_degrees": 116.0}
{"angle": "C8-C7-C14", "value_degrees": 100.0}
{"angle": "C7-C8-O9", "value_degrees": 107.5}
{"angle": "C8-O9-C10", "value_degrees": 104.0}
{"angle": "O9-C10-C11", "value_degrees": 120.8}
{"angle": "O9-C10-C14", "value_degrees": 102.9}
{"angle": "C11-C10-C14", "value_degrees": 107.0}

## CSCC(=O)C[C@@H]1CO[C@@H]2CCS[C@]12N

{"bond": "C1-S2", "length_angstrom": 1.801}
{"bond": "S2-C3", "length_angstrom": 1.811}
{"bond": "C3-C4", "length_angstrom": 1.509}
{"bond": "C4=O5", "length_angstrom": 1.214}
{"bond": "C4-C6", "length_angstrom": 1.509}
{"bond": "C6-C7", "length_angstrom": 1.511}
{"bond": "C7-C8", "length_angstrom": 1.516}
{"bond": "C8-O9", "length_angstrom": 1.432}
{"bond": "O9-C10", "length_angstrom": 1.424}
{"bond": "C10-C11", "length_angstrom": 1.512}
{"bond": "C11-C12", "length_angstrom": 1.520}
{"bond": "C12-S13", "length_angstrom": 1.818}
{"bond": "S13-C14", "length_angstrom": 1.836}
{"bond": "C14-N15", "length_angstrom": 1.449}
{"bond": "C14-C7", "length_angstrom": 1.530}
{"bond": "C14-C10", "length_angstrom": 1.542}
{"bond": "C1-H16", "length_angstrom": 1.087}
{"bond": "C1-H17", "length_angstrom": 1.087}
{"bond": "C1-H18", "length_angstrom": 1.088}
{"bond": "C3-H19", "length_angstrom": 1.088}
{"bond": "C3-H20", "length_angstrom": 1.089}
{"bond": "C6-H21", "length_angstrom": 1.095}
{"bond": "C6-H22", "length_angstrom": 1.092}
{"bond": "C7-H23", "length_angstrom": 1.095}
{"bond": "C8-H24", "length_angstrom": 1.095}
{"bond": "C8-H25", "length_angstrom": 1.087}
{"bond": "C10-H26", "length_angstrom": 1.095}
{"bond": "C11-H27", "length_angstrom": 1.092}
{"bond": "C11-H28", "length_angstrom": 1.090}
{"bond": "C12-H29", "length_angstrom": 1.088}
{"bond": "C12-H30", "length_angstrom": 1.087}
{"bond": "N15-H31", "length_angstrom": 1.011}
{"bond": "N15-H32", "length_angstrom": 1.013}

{"angle": "C1-S2-C3", "value_degrees": 99.5}
{"angle": "S2-C3-C4", "value_degrees": 108.4}
{"angle": "C3-C4-O5", "value_degrees": 120.6}
{"angle": "C3-C4-C6", "value_degrees": 116.4}
{"angle": "O5-C4-C6", "value_degrees": 122.9}
{"angle": "C4-C6-C7", "value_degrees": 113.5}
{"angle": "C6-C7-C8", "value_degrees": 115.4}
{"angle": "C6-C7-C14", "value_degrees": 114.9}
{"angle": "C8-C7-C14", "value_degrees": 101.9}
{"angle": "C7-C8-O9", "value_degrees": 105.8}
{"angle": "C8-O9-C10", "value_degrees": 110.4}
{"angle": "O9-C10-C11", "value_degrees": 109.8}
{"angle": "O9-C10-C14", "value_degrees": 106.3}
{"angle": "C11-C10-C14", "value_degrees": 109.5}

## CSCC(=O)C[C@@H]1CO[C@H]2CCS[C@@]12N

{"bond": "C1-S2", "length_angstrom": 1.801}
{"bond": "S2-C3", "length_angstrom": 1.811}
{"bond": "C3-C4", "length_angstrom": 1.509}
{"bond": "C4=O5", "length_angstrom": 1.214}
{"bond": "C4-C6", "length_angstrom": 1.511}
{"bond": "C6-C7", "length_angstrom": 1.522}
{"bond": "C7-C8", "length_angstrom": 1.522}
{"bond": "C8-O9", "length_angstrom": 1.431}
{"bond": "O9-C10", "length_angstrom": 1.424}
{"bond": "C10-C11", "length_angstrom": 1.514}
{"bond": "C11-C12", "length_angstrom": 1.521}
{"bond": "C12-S13", "length_angstrom": 1.817}
{"bond": "S13-C14", "length_angstrom": 1.858}
{"bond": "C14-N15", "length_angstrom": 1.446}
{"bond": "C14-C7", "length_angstrom": 1.535}
{"bond": "C14-C10", "length_angstrom": 1.537}
{"bond": "C1-H16", "length_angstrom": 1.088}
{"bond": "C1-H17", "length_angstrom": 1.087}
{"bond": "C1-H18", "length_angstrom": 1.087}
{"bond": "C3-H19", "length_angstrom": 1.088}
{"bond": "C3-H20", "length_angstrom": 1.089}
{"bond": "C6-H21", "length_angstrom": 1.093}
{"bond": "C6-H22", "length_angstrom": 1.092}
{"bond": "C7-H23", "length_angstrom": 1.089}
{"bond": "C8-H24", "length_angstrom": 1.089}
{"bond": "C8-H25", "length_angstrom": 1.092}
{"bond": "C10-H26", "length_angstrom": 1.093}
{"bond": "C11-H27", "length_angstrom": 1.090}
{"bond": "C11-H28", "length_angstrom": 1.092}
{"bond": "C12-H29", "length_angstrom": 1.088}
{"bond": "C12-H30", "length_angstrom": 1.087}
{"bond": "N15-H31", "length_angstrom": 1.013}
{"bond": "N15-H32", "length_angstrom": 1.013}

{"angle": "C1-S2-C3", "value_degrees": 99.6}
{"angle": "S2-C3-C4", "value_degrees": 108.0}
{"angle": "C3-C4-O5", "value_degrees": 120.6}
{"angle": "C3-C4-C6", "value_degrees": 116.5}
{"angle": "O5-C4-C6", "value_degrees": 122.8}
{"angle": "C4-C6-C7", "value_degrees": 112.3}
{"angle": "C6-C7-C8", "value_degrees": 110.6}
{"angle": "C6-C7-C14", "value_degrees": 112.6}
{"angle": "C8-C7-C14", "value_degrees": 100.7}
{"angle": "C7-C8-O9", "value_degrees": 105.7}
{"angle": "C8-O9-C10", "value_degrees": 110.4}
{"angle": "O9-C10-C11", "value_degrees": 109.9}
{"angle": "O9-C10-C14", "value_degrees": 106.0}
{"angle": "C11-C10-C14", "value_degrees": 109.6}

## CSCC(=O)NCn1ncnn1

{"bond": "C1-S2", "length_angstrom": 1.804}
{"bond": "S2-C3", "length_angstrom": 1.800}
{"bond": "C3-C4", "length_angstrom": 1.518}
{"bond": "C4=O5", "length_angstrom": 1.214}
{"bond": "C4-N6", "length_angstrom": 1.367}
{"bond": "N6-C7", "length_angstrom": 1.419}
{"bond": "C7-N8", "length_angstrom": 1.469}
{"bond": "N8:N9", "length_angstrom": 1.320}
{"bond": "N9:C10", "length_angstrom": 1.327}
{"bond": "C10:N11", "length_angstrom": 1.346}
{"bond": "N11:N12", "length_angstrom": 1.314}
{"bond": "N12:N8", "length_angstrom": 1.317}
{"bond": "C1-H13", "length_angstrom": 1.087}
{"bond": "C1-H14", "length_angstrom": 1.088}
{"bond": "C1-H15", "length_angstrom": 1.088}
{"bond": "C3-H16", "length_angstrom": 1.088}
{"bond": "C3-H17", "length_angstrom": 1.091}
{"bond": "N6-H18", "length_angstrom": 1.009}
{"bond": "C7-H19", "length_angstrom": 1.086}
{"bond": "C7-H20", "length_angstrom": 1.085}
{"bond": "C10-H21", "length_angstrom": 1.074}

{"angle": "C1-S2-C3", "value_degrees": 99.0}
{"angle": "S2-C3-C4", "value_degrees": 116.1}
{"angle": "C3-C4-O5", "value_degrees": 121.8}
{"angle": "C3-C4-N6", "value_degrees": 115.7}
{"angle": "O5-C4-N6", "value_degrees": 122.5}
{"angle": "C4-N6-C7", "value_degrees": 119.4}
{"angle": "N6-C7-N8", "value_degrees": 112.0}
{"angle": "C7-N8-N9", "value_degrees": 122.6}
{"angle": "C7-N8-N12", "value_degrees": 122.9}
{"angle": "N9-N8-N12", "value_degrees": 114.4}
{"angle": "N8-N9-C10", "value_degrees": 101.0}
{"angle": "N9-C10-N11", "value_degrees": 112.8}
{"angle": "C10-N11-N12", "value_degrees": 105.7}
{"angle": "N11-N12-N8", "value_degrees": 106.1}

## CSCC(=O)Nc1ocnc1NC(C)=O

{"bond": "C1-S2", "length_angstrom": 1.802}
{"bond": "S2-C3", "length_angstrom": 1.810}
{"bond": "C3-C4", "length_angstrom": 1.509}
{"bond": "C4=O5", "length_angstrom": 1.212}
{"bond": "C4-N6", "length_angstrom": 1.378}
{"bond": "N6-C7", "length_angstrom": 1.379}
{"bond": "C7:O8", "length_angstrom": 1.366}
{"bond": "O8:C9", "length_angstrom": 1.346}
{"bond": "C9:N10", "length_angstrom": 1.291}
{"bond": "N10:C11", "length_angstrom": 1.383}
{"bond": "C11-N12", "length_angstrom": 1.394}
{"bond": "N12-C13", "length_angstrom": 1.364}
{"bond": "C13-C14", "length_angstrom": 1.504}
{"bond": "C13=O15", "length_angstrom": 1.221}
{"bond": "C11:C7", "length_angstrom": 1.354}
{"bond": "C1-H16", "length_angstrom": 1.087}
{"bond": "C1-H17", "length_angstrom": 1.088}
{"bond": "C1-H18", "length_angstrom": 1.087}
{"bond": "C3-H19", "length_angstrom": 1.087}
{"bond": "C3-H20", "length_angstrom": 1.089}
{"bond": "N6-H21", "length_angstrom": 1.015}
{"bond": "C9-H22", "length_angstrom": 1.074}
{"bond": "N12-H23", "length_angstrom": 1.005}
{"bond": "C14-H24", "length_angstrom": 1.087}
{"bond": "C14-H25", "length_angstrom": 1.089}
{"bond": "C14-H26", "length_angstrom": 1.086}

{"angle": "C1-S2-C3", "value_degrees": 99.4}
{"angle": "S2-C3-C4", "value_degrees": 110.3}
{"angle": "C3-C4-O5", "value_degrees": 122.7}
{"angle": "C3-C4-N6", "value_degrees": 114.1}
{"angle": "O5-C4-N6", "value_degrees": 123.2}
{"angle": "C4-N6-C7", "value_degrees": 121.3}
{"angle": "N6-C7-O8", "value_degrees": 119.4}
{"angle": "N6-C7-C11", "value_degrees": 133.3}
{"angle": "O8-C7-C11", "value_degrees": 107.2}
{"angle": "C7-O8-C9", "value_degrees": 104.4}
{"angle": "O8-C9-N10", "value_degrees": 115.0}
{"angle": "C9-N10-C11", "value_degrees": 103.6}
{"angle": "N10-C11-N12", "value_degrees": 120.2}
{"angle": "N10-C11-C7", "value_degrees": 109.7}

## CSCC(=O)c1ccc(Cl)c(C)c1N[Si](C)(C)C

{"bond": "C1-S2", "length_angstrom": 1.801}
{"bond": "S2-C3", "length_angstrom": 1.809}
{"bond": "C3-C4", "length_angstrom": 1.515}
{"bond": "C4=O5", "length_angstrom": 1.228}
{"bond": "C4-C6", "length_angstrom": 1.478}
{"bond": "C6:C7", "length_angstrom": 1.401}
{"bond": "C7:C8", "length_angstrom": 1.377}
{"bond": "C8:C9", "length_angstrom": 1.392}
{"bond": "C9-Cl10", "length_angstrom": 1.734}
{"bond": "C9:C11", "length_angstrom": 1.389}
{"bond": "C11-C12", "length_angstrom": 1.499}
{"bond": "C11:C13", "length_angstrom": 1.417}
{"bond": "C13-N14", "length_angstrom": 1.386}
{"bond": "N14-Si15", "length_angstrom": 1.756}
{"bond": "Si15-C16", "length_angstrom": 1.864}
{"bond": "Si15-C17", "length_angstrom": 1.864}
{"bond": "Si15-C18", "length_angstrom": 1.865}
{"bond": "C13:C6", "length_angstrom": 1.421}
{"bond": "C1-H19", "length_angstrom": 1.087}
{"bond": "C1-H20", "length_angstrom": 1.088}
{"bond": "C1-H21", "length_angstrom": 1.088}
{"bond": "C3-H22", "length_angstrom": 1.088}
{"bond": "C3-H23", "length_angstrom": 1.087}
{"bond": "C7-H24", "length_angstrom": 1.079}
{"bond": "C8-H25", "length_angstrom": 1.079}
{"bond": "C12-H26", "length_angstrom": 1.091}
{"bond": "C12-H27", "length_angstrom": 1.087}
{"bond": "C12-H28", "length_angstrom": 1.087}
{"bond": "N14-H29", "length_angstrom": 1.017}
{"bond": "C16-H30", "length_angstrom": 1.091}
{"bond": "C16-H31", "length_angstrom": 1.091}
{"bond": "C16-H32", "length_angstrom": 1.092}
{"bond": "C17-H33", "length_angstrom": 1.090}
{"bond": "C17-H34", "length_angstrom": 1.091}
{"bond": "C17-H35", "length_angstrom": 1.092}
{"bond": "C18-H36", "length_angstrom": 1.091}
{"bond": "C18-H37", "length_angstrom": 1.092}
{"bond": "C18-H38", "length_angstrom": 1.088}

{"angle": "C1-S2-C3", "value_degrees": 99.2}
{"angle": "S2-C3-C4", "value_degrees": 110.8}
{"angle": "C3-C4-O5", "value_degrees": 116.9}
{"angle": "C3-C4-C6", "value_degrees": 120.0}
{"angle": "O5-C4-C6", "value_degrees": 123.1}
{"angle": "C4-C6-C7", "value_degrees": 119.2}
{"angle": "C4-C6-C13", "value_degrees": 121.7}
{"angle": "C7-C6-C13", "value_degrees": 119.1}
{"angle": "C6-C7-C8", "value_degrees": 121.8}
{"angle": "C7-C8-C9", "value_degrees": 118.2}
{"angle": "C8-C9-Cl10", "value_degrees": 117.2}
{"angle": "C8-C9-C11", "value_degrees": 123.1}
{"angle": "Cl10-C9-C11", "value_degrees": 119.7}
{"angle": "C9-C11-C12", "value_degrees": 121.3}